Calculated positions (Å), a relaxed molecule. Atoms in the order of the SMILES, hydrogens last

atom,x (Å),y (Å),z (Å)
C1,0.64,-2.11,-1.77
O2,1.91,-1.56,-1.50
C3,1.84,-0.17,-1.23
C4,1.20,0.10,0.10
N5,0.28,0.96,0.23
C6,-0.29,1.15,1.55
B7,-1.87,1.14,1.45
O8,-2.62,1.07,2.59
O9,-2.48,1.22,0.24
H10,0.17,-1.62,-2.62
H11,0.79,-3.16,-1.99
H12,-0.03,-2.02,-0.90
H13,2.87,0.18,-1.21
H14,1.29,0.36,-2.01
H15,1.57,-0.50,0.94
H16,0.08,0.43,2.29
H17,0.00,2.15,1.91
H18,-3.56,1.11,2.40
H19,-1.81,1.27,-0.45

Bonds of each atom but hydrogen, with their lengths:
C1: O2 1.41, H10 1.09, H11 1.08, H12 1.10
O2: C1 1.41, C3 1.42
C3: O2 1.42, C4 1.50, H13 1.09, H14 1.09
C4: C3 1.50, N5 1.27, H15 1.10
N5: C4 1.27, C6 1.45
C6: N5 1.45, B7 1.58, H16 1.10, H17 1.10
B7: C6 1.58, O8 1.37, O9 1.36
O8: B7 1.37, H18 0.96
O9: B7 1.36, H19 0.96

Double bond: C4=N5

C4=N5 E: C3 and C6 on opposite sides

SMILES: COC/C=N/CB(O)O